## Bond strengths (computed, gas phase, 298.15 K, ±0.5 kcal/mol)

### CN(C)c1cnc[nH]1

bond: radicals formed; bond dissociation enthalpy (kcal/mol)
C-H: CN(C)c1[c]nc[nH]1 + hydrogen atom ([H]); 117.4
C-H: CN(C)c1cn[c][nH]1 + hydrogen atom ([H]); 115.7
C-N: C[N]C + [c]1cnc[nH]1; 101.1
C-H: [CH2]N(C)c1cnc[nH]1 + hydrogen atom ([H]); 93.5
N-H: CN(C)C1=CN=C[N]1 + hydrogen atom ([H]); 76.7
C-N: methyl radical ([CH3]) + C[N]c1cnc[nH]1; 61.9

### OC1CN(S)CCO1

O-H: [O]C1CN(S)CCO1 + hydrogen atom ([H]); 105.4
C-O: hydroxyl radical ([OH]) + SN1C[CH]OCC1; 99.2
C-H: OC1CN(S)C[CH]O1 + hydrogen atom ([H]); 98.9
C-H: OC1CN(S)[CH]CO1 + hydrogen atom ([H]); 95.2
C-H: O[C]1CN(S)CCO1 + hydrogen atom ([H]); 94.8
C-H: OC1[CH]N(S)CCO1 + hydrogen atom ([H]); 94.7
S-H: OC1CN([S])CCO1 + hydrogen atom ([H]); 70.7
N-S: OC1C[N]CCO1 + sulfanyl radical ([SH]); 62.7

### C=CC1NCN(C#N)CC1C(C)(C)CN

C-H: [CH]=CC1NCN(C#N)CC1C(C)(C)CN + hydrogen atom ([H]); 111.3
C-N: C=CC1NC[N]CC1C(C)(C)CN + [C]#N; 110.4
C-H: C=[C]C1NCN(C#N)CC1C(C)(C)CN + hydrogen atom ([H]); 107.3
C-H: [CH2]C(C)(CN)C1CN(C#N)CNC1C=C + hydrogen atom ([H]); 101.3
N-H: C=CC1NCN(C#N)CC1C(C)(C)C[NH] + hydrogen atom ([H]); 99.7
N-H: C=CC1[N]CN(C#N)CC1C(C)(C)CN + hydrogen atom ([H]); 96.9
C-C: vinyl radical ([CH]=C) + CC(C)(CN)C1[CH]NCN(C#N)C1; 95.9
C-H: C=CC1NCN(C#N)C[C]1C(C)(C)CN + hydrogen atom ([H]); 95.0
C-H: C=CC1NCN(C#N)[CH]C1C(C)(C)CN + hydrogen atom ([H]); 93.4
C-H: C=CC1N[CH]N(C#N)CC1C(C)(C)CN + hydrogen atom ([H]); 91.8
C-H: C=CC1NCN(C#N)CC1C(C)(C)[CH]N + hydrogen atom ([H]); 91.4
C-N: [CH2]C(C)(C)C1CN(C#N)CNC1C=C + amino radical ([NH2]); 84.2
C-C: C=CC1[CH]CN(C#N)CN1 + C[C](C)CN; 82.6
C-C: C=CC1NCN(C#N)CC1[C](C)CN + methyl radical ([CH3]); 82.2
C-H: C=C[C]1NCN(C#N)CC1C(C)(C)CN + hydrogen atom ([H]); 80.6
C-C: C=CC1NCN(C#N)CC1[C](C)C + [CH2]N; 74.3

### C#Cc1ccc(C2CC2)nn1

C-C: [C]#C + [c]1ccc(C2CC2)nn1; 134.6
C-H: [C]#Cc1ccc(C2CC2)nn1 + hydrogen atom ([H]); 132.6
C-C: C#Cc1cc[c]nn1 + [CH]1CC1; 113.1
C-H: C#Cc1[c]cc(C2CC2)nn1 + hydrogen atom ([H]); 111.9
C-H: C#Cc1c[c]c(C2CC2)nn1 + hydrogen atom ([H]); 111.2
C-H: C#Cc1ccc(C2[CH]C2)nn1 + hydrogen atom ([H]); 109.0
C-H: C#Cc1ccc([C]2CC2)nn1 + hydrogen atom ([H]); 100.8

### C[Si](C)(C)c1ccccc1Oc1cc(C#N)ccc1N

C-C: C[Si](C)(C)c1ccccc1Oc1c[c]ccc1N + [C]#N; 136.1
C-H: C[Si](C)(C)c1ccccc1Oc1[c]c(C#N)ccc1N + hydrogen atom ([H]); 115.4
C-H: C[Si](C)(C)c1ccccc1Oc1cc(C#N)[c]cc1N + hydrogen atom ([H]); 115.1
C-H: C[Si](C)(C)c1ccccc1Oc1cc(C#N)c[c]c1N + hydrogen atom ([H]); 114.1
C-H: C[Si](C)(C)c1ccc[c]c1Oc1cc(C#N)ccc1N + hydrogen atom ([H]); 113.5
C-H: C[Si](C)(C)c1c[c]ccc1Oc1cc(C#N)ccc1N + hydrogen atom ([H]); 113.0
C-H: C[Si](C)(C)c1cc[c]cc1Oc1cc(C#N)ccc1N + hydrogen atom ([H]); 112.8
C-H: C[Si](C)(C)c1[c]cccc1Oc1cc(C#N)ccc1N + hydrogen atom ([H]); 111.2
C-N: C[Si](C)(C)c1ccccc1Oc1[c]ccc(C#N)c1 + amino radical ([NH2]); 107.8
C-Si: C[Si](C)C + N#Cc1ccc(N)c(Oc2[c]cccc2)c1; 107.3
C-H: [CH2][Si](C)(C)c1ccccc1Oc1cc(C#N)ccc1N + hydrogen atom ([H]); 101.4
C-Si: methyl radical ([CH3]) + C[Si](C)c1ccccc1Oc1cc(C#N)ccc1N; 92.1
N-H: C[Si](C)(C)c1ccccc1Oc1cc(C#N)ccc1[NH] + hydrogen atom ([H]); 91.1
C-O: C[Si](C)(C)c1ccccc1[O] + N#Cc1c[c]c(N)cc1; 82.6
C-O: C[Si](C)(C)c1[c]cccc1 + N#Cc1ccc(N)c([O])c1; 75.0

### CCCC=CC#N

C-C: [CH]=CCCC + [C]#N; 133.7
C-H: CCC[C]=CC#N + hydrogen atom ([H]); 109.6
C-H: CCCC=[C]C#N + hydrogen atom ([H]); 106.9
C-C: [CH2]CC + [CH]=CC#N; 105.0
C-H: [CH2]CCC=CC#N + hydrogen atom ([H]); 101.5
C-H: C[CH]CC=CC#N + hydrogen atom ([H]); 98.9
C-C: methyl radical ([CH3]) + [CH2]CC=CC#N; 90.2
C-H: CC[CH]C=CC#N + hydrogen atom ([H]); 82.3
C-C: ethyl radical ([CH2]C) + [CH2]C=CC#N; 72.6